Relaxed molecules, computed positions (Å). Atoms in the order of the SMILES, hydrogens last

## N[C@H](CO)CCO

atom  x (Å)   y (Å)   z (Å)
N1    -0.816  0.682   -1.372
C2    -0.681  0.695   0.091
C3    0.633   1.411   0.395
O4    1.697   0.903   -0.395
C5    -0.787  -0.725  0.647
C6    0.245   -1.747  0.182
O7    1.512   -1.578  0.780
H8    -1.528  0.024   -1.661
H9    -1.099  1.592   -1.713
H10   -1.475  1.278   0.570
H11   0.511   2.482   0.200
H12   0.908   1.285   1.441
H13   1.292   0.731   -1.257
H14   -1.781  -1.103  0.388
H15   -0.743  -0.675  1.736
H16   -0.098  -2.738  0.479
H17   0.321   -1.742  -0.909
H18   1.889   -0.774  0.399

## O=C(CCCl)NCCc1ccccc1

atom  x (Å)   y (Å)   z (Å)
O1    1.426   1.054   2.603
C2    1.679   0.797   1.439
C3    2.481   1.757   0.578
C4    2.024   3.181   0.787
Cl5   0.392   3.427   0.090
N6    1.323   -0.365  0.840
C7    0.472   -1.324  1.517
C8    -1.015  -1.019  1.322
C9    -1.405  -1.056  -0.129
C10   -1.654  -2.273  -0.767
C11   -1.957  -2.317  -2.123
C12   -2.013  -1.140  -2.864
C13   -1.767  0.077   -2.239
C14   -1.465  0.117   -0.881
H15   3.522   1.680   0.903
H16   2.438   1.490   -0.478
H17   1.948   3.405   1.845
H18   2.679   3.890   0.292
H19   1.391   -0.417  -0.160
H20   0.724   -1.288  2.574
H21   0.706   -2.316  1.134
H22   -1.223  -0.036  1.746
H23   -1.594  -1.752  1.887
H24   -1.617  -3.192  -0.195
H25   -2.155  -3.266  -2.600
H26   -2.251  -1.173  -3.917
H27   -1.812  0.997   -2.805
H28   -1.275  1.067   -0.397